## Geometry and vibrations (calculated, isolated molecules, Å, at the energy minimum)

### O=C(N/C=N/O)OCc1ncon1, C5H6N4O4

Harmonic vibrations (cm^-1): 28, 36, 64, 88, 124, 132, 231, 239, 310, 320, 327, 362, 386, 500, 545, 623, 637, 676, 730, 744, 782, 913, 920, 952, 966, 978, 1016, 1034, 1060, 1129, 1153, 1240, 1262, 1276, 1291, 1309, 1330, 1422, 1446, 1481, 1532, 1544, 1611, 1734, 1817, 3091, 3147, 3198, 3279, 3644, 3854
Zero-point energy: 350.0 kJ/mol
Entropy at 298.15 K (vibrations below 60 cm^-1 counted as 60): 461.0 J/(mol K)
Rotational constants (GHz): 2.204, 0.327, 0.306

19
O=C(N/C=N/O)OCc1ncon1
O -1.1196 -0.9729 0.0470
C -0.8425 0.1342 -0.3341
N -0.7904 0.5414 -1.6330
C -1.0592 -0.3238 -2.6767
N -0.9929 0.1175 -3.8678
O -1.2996 -0.9142 -4.7705
O -0.5521 1.1824 0.4710
C -0.4586 0.8500 1.8472
C 0.8577 0.2292 2.1727
N 1.1559 -0.2020 3.4461
C 2.3519 -0.6595 3.2816
O 2.8213 -0.5537 2.0419
N 1.8018 0.0534 1.2959
H -0.5146 1.4863 -1.8376
H -1.3154 -1.3402 -2.4074
H -1.2210 -0.4728 -5.6181
H -1.2549 0.1673 2.1364
H -0.5674 1.7848 2.3902
H 2.9996 -1.1074 4.0151

### O=C(N/C=N\O)OCc1ncon1, C5H6N4O4

Harmonic vibrations (cm^-1): 29, 36, 56, 109, 115, 136, 233, 238, 280, 350, 353, 373, 550, 562, 598, 623, 658, 687, 736, 772, 790, 913, 918, 919, 921, 977, 1003, 1018, 1059, 1126, 1153, 1237, 1252, 1291, 1308, 1314, 1329, 1361, 1443, 1481, 1531, 1534, 1612, 1739, 1820, 3090, 3148, 3253, 3279, 3647, 3861
Zero-point energy: 351.8 kJ/mol
Entropy at 298.15 K (vibrations below 60 cm^-1 counted as 60): 456.0 J/(mol K)
Rotational constants (GHz): 2.126, 0.350, 0.333

19
O=C(N/C=N\O)OCc1ncon1
O -0.3194 -0.1118 -1.6457
C 0.2062 0.5637 -0.8011
N 1.5236 0.9243 -0.7744
C 2.4042 0.4982 -1.7434
N 3.6495 0.7774 -1.7591
O 3.9631 1.5806 -0.6398
O -0.4246 1.1050 0.2642
C -1.7799 0.7072 0.4027
C -1.8933 -0.6433 1.0252
N -3.1178 -1.2328 1.2477
C -2.7624 -2.3537 1.7805
O -1.4488 -2.5151 1.9106
N -0.8660 -1.3482 1.3973
H 1.8764 1.4616 -0.0012
H 2.0015 -0.1109 -2.5359
H 4.9080 1.7085 -0.7381
H -2.2815 0.6977 -0.5628
H -2.2468 1.4467 1.0473
H -3.3921 -3.1552 2.1259

### C#C[C@@H]1[C@@H]2CCCC[C@H]2CC[C@@H]1SC[C@H](C#C)N1CCCNC1, C20H30N2S

Harmonic vibrations (cm^-1): 13, 24, 29, 62, 77, 82, 89, 100, 126, 144, 154, 161, 195, 200, 241, 253, 256, 291, 299, 314, 331, 337, 350, 361, 386, 394, 404, 426, 452, 459, 479, 504, 535, 541, 548, 632, 645, 647, 647, 658, 690, 700, 757, 774, 789, 799, 819, 825, 840, 863, 866, 882, 892, 901, 902, 924, 936, 954, 981, 997, 1001, 1014, 1028, 1036, 1059, 1061, 1074, 1078, 1090, 1104, 1124, 1126, 1137, 1150, 1153, 1159, 1188, 1199, 1200, 1204, 1219, 1227, 1243, 1258, 1261, 1270, 1282, 1293, 1297, 1309, 1329, 1331, 1336, 1344, 1350, 1354, 1356, 1367, 1372, 1376, 1381, 1385, 1390, 1390, 1397, 1403, 1407, 1412, 1427, 1474, 1480, 1485, 1491, 1493, 1493, 1495, 1498, 1501, 1506, 1507, 1515, 2159, 2167, 2949, 2967, 2977, 2996, 3005, 3014, 3016, 3019, 3022, 3023, 3026, 3032, 3034, 3035, 3038, 3061, 3061, 3067, 3068, 3075, 3078, 3080, 3085, 3087, 3091, 3098, 3121, 3459, 3460, 3506
Zero-point energy: 1230.4 kJ/mol
Entropy at 298.15 K (vibrations below 60 cm^-1 counted as 60): 655.5 J/(mol K)
Rotational constants (GHz): 0.370, 0.133, 0.115

53
C#C[C@@H]1[C@@H]2CCCC[C@H]2CC[C@@H]1SC[C@H](C#C)N1CCCNC1
C 3.5160 0.5301 1.0879
C 2.4841 0.5418 0.4639
C 1.2365 0.5533 -0.3031
C 1.4748 0.2412 -1.7952
C 2.1326 -1.1203 -1.9944
C 2.3430 -1.4273 -3.4727
C 3.1575 -0.3271 -4.1435
C 2.4903 1.0296 -3.9523
C 2.2701 1.3554 -2.4784
C 1.5697 2.6987 -2.3038
C 1.2988 3.0183 -0.8381
C 0.4998 1.8978 -0.1798
S 0.1479 2.4264 1.5193
C -0.4980 0.9198 2.2624
C -1.8034 0.4167 1.6388
C -2.9204 1.3346 1.9331
C -3.8565 2.0436 2.2081
N -2.0605 -0.9684 2.0316
C -2.3568 -1.1270 3.4547
C -2.5103 -2.6048 3.7824
C -3.5652 -3.2309 2.8788
N -3.3123 -2.9649 1.4648
C -3.1447 -1.5517 1.2336
H 4.4184 0.5257 1.6471
H 0.5979 -0.2408 0.0972
H 0.4819 0.2117 -2.2650
H 3.0981 -1.1235 -1.4812
H 1.5217 -1.8957 -1.5251
H 1.3712 -1.5076 -3.9696
H 2.8378 -2.3927 -3.5873
H 4.1583 -0.3013 -3.7022
H 3.2835 -0.5406 -5.2059
H 1.5195 1.0290 -4.4608
H 3.0864 1.8198 -4.4142
H 3.2497 1.4083 -1.9866
H 0.6222 2.6762 -2.8533
H 2.1737 3.4911 -2.7507
H 2.2417 3.1355 -0.2987
H 0.7512 3.9575 -0.7436
H -0.4495 1.7911 -0.7127
H -0.6473 1.1793 3.3095
H 0.2449 0.1240 2.2141
H -1.6724 0.3958 0.5533
H -4.6692 2.6869 2.4384
H -1.5441 -0.6963 4.0380
H -3.2804 -0.5907 3.7225
H -1.5526 -3.1065 3.6285
H -2.7850 -2.7204 4.8325
H -4.5466 -2.8133 3.1189
H -3.6259 -4.3082 3.0274
H -2.4594 -3.4373 1.1884
H -2.9169 -1.3812 0.1810
H -4.1018 -1.0607 1.4617